**Reaction enthalpies from bond strengths (computed, isolated molecules, 298.15 K, bond dissociation enthalpies in kJ/mol, machine-learned potential, ±1.9 kJ/mol)**

CC(C=O)CBr + [H][H] (hydrogen) → CBr (bromomethane) + CCC=O (propanal): ΔH -34.5 kJ/mol
  broken: C-C in CC(C=O)CBr 328.3, H-H in [H][H] (hydrogen) 435.4
  formed: C-H in CBr (bromomethane) 420.9, C-H in CCC=O (propanal) 377.3

CC(C=O)CC#N + CCl (chloromethane) → CC(C)C=O + N#CCCl: ΔH 24.6 kJ/mol
  broken: C-C in CC(C=O)CC#N 303.3, C-Cl in CCl (chloromethane) 349.7
  formed: C-C in CC(C)C=O 331.1, C-Cl in N#CCCl 297.3